# Conformers, calculated (isolated molecules, atoms numbered as in the SMILES, hydrogens last, ±0.4 kJ/mol)

## O=C(CC1NCCN1)[C@H]1CC[C@@H]2CNCO[C@@H]21

conformer: shape | ΔE (kJ/mol)
- 1: O1-C2-C3-C4 -79°; C2-C3-C4-N5 -62°; O1-C2-C9-C10 -66°; C11 on C12 equatorial; C9 on C17 axial; hydrogen bond N5-H···O16 2.22 Å | 0.00
- 2: O1-C2-C3-C4 -90°; C2-C3-C4-N5 159°; O1-C2-C9-C10 -3°; C11 on C12 equatorial; C9 on C17 axial | 0.21
- 3: O1-C2-C3-C4 -23°; C2-C3-C4-N5 -54°; O1-C2-C9-C10 -12°; hydrogen bond N8-H···O1 2.29 Å | 2.66
- 4: O1-C2-C3-C4 -121°; C2-C3-C4-N5 58°; O1-C2-C9-C10 -36° | 4.72
- 5: O1-C2-C3-C4 -59°; C2-C3-C4-N5 175°; O1-C2-C9-C10 -7°; hydrogen bond N8-H···O16 2.27 Å | 8.87

## O=C(C[C@H]1O[C@H](O)C[C@@H]1N[C@H]1S[C@H]1O)[C@@H]1CCOS1

- 1: O1-C2-C3-C4 -61°; C2-C3-C4-O5 175°; O5-C6-O7-H24 59°; C8-C9-N10-C11 75°; C9-N10-C11-S12 64°; hydrogen bond O14-H···N10 2.11 Å | 0.00
- 2: O1-C2-C3-C4 -17°; C2-C3-C4-O5 173°; O5-C6-O7-H24 60°; C8-C9-N10-C11 76°; C9-N10-C11-S12 71°; hydrogen bond N10-H···O1 2.06 Å | 17.20
- 3: O1-C2-C3-C4 -79°; C2-C3-C4-O5 -57°; O5-C6-O7-H24 -70°; C8-C9-N10-C11 61°; C9-N10-C11-S12 174°; hydrogen bond O14-H···N10 2.11 Å | 17.84
- 4: O1-C2-C3-C4 -3°; C2-C3-C4-O5 171°; O5-C6-O7-H24 -68°; C8-C9-N10-C11 -176°; C9-N10-C11-S12 114°; hydrogen bond O7-H···N10 2.11 Å | 18.10
- 5: O1-C2-C3-C4 -75°; C2-C3-C4-O5 -87°; O5-C6-O7-H24 65°; C8-C9-N10-C11 57°; C9-N10-C11-S12 175°; hydrogen bond O14-H···N10 2.11 Å | 23.11

## O=C(C[C@H]1O[C@H](O)C[C@@H]1N[C@H]1S[C@@H]1O)[C@@H]1CCOS1

- 1: O1-C2-C3-C4 -74°; C2-C3-C4-O5 -56°; O5-C6-O7-H24 58°; C8-C9-N10-C11 168°; C9-N10-C11-S12 82° | 0.00
- 2: O1-C2-C3-C4 52°; C2-C3-C4-O5 63°; O5-C6-O7-H24 56°; C8-C9-N10-C11 169°; C9-N10-C11-S12 82° | 2.61
- 3: O1-C2-C3-C4 55°; C2-C3-C4-O5 70°; O5-C6-O7-H24 59°; C8-C9-N10-C11 69°; C9-N10-C11-S12 73° | 9.17
- 4: O1-C2-C3-C4 -139°; C2-C3-C4-O5 49°; O5-C6-O7-H24 63°; C8-C9-N10-C11 63°; C9-N10-C11-S12 -169° | 20.73
- 5: O1-C2-C3-C4 9°; C2-C3-C4-O5 170°; O5-C6-O7-H24 59°; C8-C9-N10-C11 66°; C9-N10-C11-S12 -171° | 24.82

## O=C(C[C@H]1O[C@H](O)C[C@@H]1N[C@@H]1S[C@H]1O)[C@@H]1CCOS1

- 1: O1-C2-C3-C4 -65°; C2-C3-C4-O5 173°; O5-C6-O7-H24 61°; C8-C9-N10-C11 72°; C9-N10-C11-S12 -82° | 0.00
- 2: O1-C2-C3-C4 -74°; C2-C3-C4-O5 -55°; O5-C6-O7-H24 60°; C8-C9-N10-C11 180°; C9-N10-C11-S12 -72° | 6.47
- 3: O1-C2-C3-C4 -78°; C2-C3-C4-O5 -57°; O5-C6-O7-H24 -78°; C8-C9-N10-C11 78°; C9-N10-C11-S12 153°; hydrogen bond O7-H···N10 2.10 Å | 7.96
- 4: O1-C2-C3-C4 -148°; C2-C3-C4-O5 52°; O5-C6-O7-H24 -72°; C8-C9-N10-C11 78°; C9-N10-C11-S12 155°; hydrogen bond O7-H···N10 2.08 Å | 9.87
- 5: O1-C2-C3-C4 -7°; C2-C3-C4-O5 -63°; O5-C6-O7-H24 58°; C8-C9-N10-C11 -44°; C9-N10-C11-S12 166°; hydrogen bond O14-H···O7 1.98 Å | 11.41

## O=C(C/C=C/[C@H]1SC[C@@H]2CSCS[C@@H]21)c1cc[nH]n1

- 1: O1-C2-C3-C4 -12°; C2-C3-C4-C5 -131°; C4-C5-C6-S7 116°; O1-C2-C15-C16 -1°; C8 on C9 equatorial; C6 on C14 axial | 0.00
- 2: O1-C2-C3-C4 98°; C2-C3-C4-C5 102°; C4-C5-C6-S7 -14°; O1-C2-C15-C16 -8°; C8 on C9 equatorial; C6 on C14 axial | 2.23
- 3: O1-C2-C3-C4 -98°; C2-C3-C4-C5 21°; C4-C5-C6-S7 120°; O1-C2-C15-C16 5°; C8 on C9 equatorial; C6 on C14 axial | 3.77
- 4: O1-C2-C3-C4 -90°; C2-C3-C4-C5 -112°; C4-C5-C6-S7 -4°; O1-C2-C15-C16 4°; C8 on C9 equatorial; C6 on C14 axial | 5.83
- 5: O1-C2-C3-C4 -90°; C2-C3-C4-C5 -107°; C4-C5-C6-S7 -122°; O1-C2-C15-C16 4°; C8 on C9 equatorial; C6 on C14 axial | 9.52

## O=C(C/C=C\[C@H]1SC[C@H]2CSCS[C@H]21)c1cc[nH]n1

- 1: O1-C2-C3-C4 -100°; C2-C3-C4-C5 -112°; C4-C5-C6-S7 124°; O1-C2-C15-C16 4°; C8 on C9 equatorial; C6 on C14 axial | 0.00
- 2: O1-C2-C3-C4 106°; C2-C3-C4-C5 -78°; C4-C5-C6-S7 125°; O1-C2-C15-C16 -3°; C8 on C9 axial; C6 on C14 equatorial | 2.66
- 3: O1-C2-C3-C4 -10°; C2-C3-C4-C5 -148°; C4-C5-C6-S7 122°; O1-C2-C15-C16 -1°; C8 on C9 axial; C6 on C14 equatorial | 5.44
- 4: O1-C2-C3-C4 -5°; C2-C3-C4-C5 -175°; C4-C5-C6-S7 137°; O1-C2-C15-C16 -1°; C8 on C9 equatorial; C6 on C14 axial | 7.05
- 5: O1-C2-C3-C4 -2°; C2-C3-C4-C5 -163°; C4-C5-C6-S7 137°; O1-C2-C15-C16 0°; C8 on C9 equatorial; C6 on C14 axial | 7.43